# Conformers (computed, isolated molecules, atoms numbered as in the SMILES, hydrogens last, machine-learned potential, ±0.4 kJ/mol)

## COc1ccc(C[C@@H](CC#N)CC=O)cc1

conformer: shape, relative energy (kJ/mol)
- 1: C1-O2-C3-C4 -1°; C5-C6-C7-C8 73°; C6-C7-C8-C9 56°; C7-C8-C9-C10 61°; C7-C8-C12-C13 168°, 0.00
- 2: C1-O2-C3-C4 180°; C5-C6-C7-C8 108°; C6-C7-C8-C9 174°; C7-C8-C9-C10 64°; C7-C8-C12-C13 168°, 2.14
- 3: C1-O2-C3-C4 0°; C5-C6-C7-C8 106°; C6-C7-C8-C9 180°; C7-C8-C9-C10 -177°; C7-C8-C12-C13 -62°, 4.31
- 4: C1-O2-C3-C4 0°; C5-C6-C7-C8 -71°; C6-C7-C8-C9 174°; C7-C8-C9-C10 -60°; C7-C8-C12-C13 168°, 6.21
- 5: C1-O2-C3-C4 179°; C5-C6-C7-C8 73°; C6-C7-C8-C9 55°; C7-C8-C9-C10 56°; C7-C8-C12-C13 165°, 8.02

## COc1ccc(C[C@@H](CC=O)S(C)(=O)=O)cc1

- 1: C1-O2-C3-C4 -179°; C5-C6-C7-C8 -67°; C6-C7-C8-C9 171°; C7-C8-C9-C10 -75°; C8-C9-C10-O11 -7°, 0.00
- 2: C1-O2-C3-C4 1°; C5-C6-C7-C8 108°; C6-C7-C8-C9 175°; C7-C8-C9-C10 -157°; C8-C9-C10-O11 35°, 3.76
- 3: C1-O2-C3-C4 -179°; C5-C6-C7-C8 108°; C6-C7-C8-C9 175°; C7-C8-C9-C10 -158°; C8-C9-C10-O11 39°, 4.56
- 4: C1-O2-C3-C4 178°; C5-C6-C7-C8 72°; C6-C7-C8-C9 57°; C7-C8-C9-C10 56°; C8-C9-C10-O11 1°, 7.20